# Proton affinities (computed, isolated molecules, 298.15 K, ±2 kJ/mol)

## O=C(CC1CCC1)C(O)C(F)F

| ion formed | atom | proton affinity (kJ/mol) |
| --- | --- | --- |
| OC(C(=[OH+])CC1CCC1)C(F)F | O | 818.4 |

## O=C(CC1CCC1)C(O)CO

| ion formed | atom | proton affinity (kJ/mol) |
| --- | --- | --- |
| OCC(O)C(=[OH+])CC1CCC1 | O | 853.4 |

## O=C(CCCl)C(O)CCO

| ion formed | atom | proton affinity (kJ/mol) |
| --- | --- | --- |
| O=C(CCCl)C([OH2+])CCO | O | 867.5 |
| OCCC(O)C(=[OH+])CCCl | O | 866.9 |
| O=C(CCCl)C(O)CC[OH2+] | O | 854.9 |

## O=C(CCCl)C(O)CF

| ion formed | atom | proton affinity (kJ/mol) |
| --- | --- | --- |
| OC(CF)C(=[OH+])CCCl | O | 813.2 |

## O=C(CCO)C(O)Br

| ion formed | atom | proton affinity (kJ/mol) |
| --- | --- | --- |
| OCCC(=[OH+])C(O)Br | O | 832.8 |

## O=C(CCl)C(O)c1ccc(F)cc1

| ion formed | atom | proton affinity (kJ/mol) |
| --- | --- | --- |
| OC(C(=[OH+])CCl)c1ccc(F)cc1 | O | 814.7 |
| O=C(CCl)C([OH2+])c1ccc(F)cc1 | O | 802.9 |

## O=C(CF)C(O)Oc1ccccc1

| ion formed | atom | proton affinity (kJ/mol) |
| --- | --- | --- |
| O=C(CF)C(O)[OH+]c1ccccc1 | O | 792.3 |
| OC(Oc1ccccc1)C(=[OH+])CF | O | 786.1 |
| O=C(CF)C([OH2+])Oc1ccccc1 | O | 782.4 |